Computed geometry (gas phase, Å, at the energy minimum):

36
C8H14N10O3S
N 2.310 -0.079 3.098
C -0.125 0.708 -0.642
N -0.666 1.942 -0.220
C 1.140 0.083 2.470
N 2.718 -1.804 -1.618
C -1.682 0.772 -2.606
N 0.298 -0.916 1.988
H -1.728 0.737 -3.695
N 0.861 1.365 2.415
H 0.096 -0.458 -2.425
N 1.823 -2.635 -2.045
H -1.220 0.457 1.708
N 1.905 1.989 3.030
O -0.271 -3.274 1.536
C -2.056 2.185 -0.580
H -2.329 3.173 -0.213
N 2.579 -1.582 -0.283
H -1.699 -1.258 1.525
C -2.200 2.111 -2.092
H -2.739 1.458 -0.118
H -0.418 2.177 0.730
C 1.557 -2.316 0.078
O 1.905 -2.689 2.600
O -0.813 -0.484 -0.088
H -3.245 2.250 -2.371
H 2.815 -0.927 3.295
H -2.319 -0.031 -2.230
H -1.624 2.925 -2.537
N 2.777 1.141 3.435
N 1.080 -2.969 -0.985
S 0.853 -2.421 1.683
H 0.422 1.262 -2.607
H 0.280 -3.577 -1.057
C -0.954 -0.508 1.282
H 0.916 0.656 -0.317
C -0.247 0.537 -2.143
SMILES: O=S(=O)(c1nnn[nH]1)N(CO[C@H]1CCCCN1)c1nnn[nH]1

27
C11H13NO2
C -0.552 -0.448 -0.464
H 2.829 1.309 2.107
H -2.432 -4.077 -2.849
H 1.479 2.372 3.680
C 1.486 0.505 0.638
C 0.227 0.601 0.194
H 0.109 1.613 2.837
C -2.145 -2.403 -1.738
C -2.683 -1.165 -1.390
O 4.271 1.765 0.002
O 1.395 2.729 1.643
H -2.330 0.748 -0.507
C 2.226 1.659 1.262
H -3.722 -0.953 -1.608
H -0.367 -3.611 -1.705
C 3.173 2.212 0.213
H 2.065 -0.404 0.521
H -0.285 1.546 0.341
N -2.939 -3.394 -2.312
H 2.752 3.050 -0.371
H 1.016 -1.919 -0.616
C -0.800 -2.654 -1.442
H -3.739 -3.049 -2.815
C -1.895 -0.209 -0.766
C 0.747 2.498 2.879
C -0.022 -1.694 -0.819
H 0.138 3.374 3.084
SMILES: CO[C@H](C=O)/C=C/c1ccc(N)cc1

20
C10H8ClN
H 0.588 -2.470 -0.012
C 0.135 0.882 0.575
H 2.318 -0.039 3.036
H -0.481 2.951 0.614
C -1.392 1.881 -0.997
H -1.395 -1.617 -2.792
C 0.704 -1.493 0.431
Cl 2.362 -2.726 2.152
H -1.944 2.734 -1.364
C 0.008 -0.370 -0.081
H -2.136 0.578 -2.549
H 1.086 1.932 2.199
H -0.135 -2.250 -1.928
C 0.984 0.975 1.704
C -0.583 2.005 0.100
C -1.506 0.650 -1.672
N -0.975 -1.696 -1.881
C 1.512 -1.352 1.527
C 1.670 -0.112 2.176
C -0.821 -0.464 -1.240
SMILES: Nc1cccc2ccc(Cl)cc12

24
C9H10O4S
H -0.786 0.008 1.707
O 3.283 -0.211 -0.843
O 2.525 3.014 0.875
H 0.842 3.477 -1.344
H -4.422 -2.930 -0.231
H 0.916 -0.863 -0.698
O -1.343 -2.047 -0.887
C 1.009 2.418 -1.161
C 0.664 -0.360 0.226
H 1.878 2.066 -1.710
H 0.123 1.839 -1.402
H -3.310 -1.188 1.577
C -2.475 -2.741 -1.176
C 3.100 0.307 0.230
H 1.758 0.481 1.895
H -2.440 -3.343 -2.064
C -3.432 -2.510 -0.245
C -2.853 -1.605 0.697
C 1.711 0.532 0.804
O 0.115 2.567 1.280
S 1.326 2.287 0.569
C -0.538 -0.522 0.796
C -1.585 -1.356 0.263
H 3.933 0.680 0.842
SMILES: CS(=O)(=O)[C@H](C=O)/C=C/c1ccco1

17
C6H8N2O
C 0.368 -1.501 0.341
O -0.335 0.240 -1.060
H -0.922 1.596 -2.421
C -1.838 -0.458 0.621
N 0.097 0.722 1.275
C -0.413 -0.182 0.287
H -0.013 -2.153 -0.442
N -2.953 -0.667 0.840
H 0.186 -1.969 1.307
H 1.073 0.918 1.091
H -0.549 2.299 -0.840
C 1.799 -1.277 0.160
H 4.022 -0.916 -0.088
H -0.428 1.582 1.322
C -1.010 1.451 -1.349
H -2.067 1.391 -1.080
C 2.980 -1.076 0.035
SMILES: C#CC[C@](N)(C#N)OC

17
C4H8O5
H -0.315 -3.318 0.663
C -0.111 1.643 -0.550
H -1.249 3.165 -0.640
H -0.808 0.391 -1.810
C -0.419 0.695 0.604
O -0.387 -1.215 -0.857
O 0.355 -1.438 1.242
C -0.150 -0.737 0.230
O -0.418 2.958 -0.206
H 1.468 2.158 -1.477
O -0.856 1.352 -1.688
O 1.256 1.541 -0.770
H 1.010 -3.240 1.859
H 1.325 -2.901 0.134
H 0.169 0.979 1.471
C 0.608 -2.820 0.946
H -1.477 0.787 0.849
SMILES: COC(=O)CC(O)(O)O